Calculated positions (bohr) and forces (hartree/bohr, ±0.00018), one bond to hydrogen stretched or pressed. Atoms in the order of the SMILES, hydrogens last

molecule	bond	relaxed length (bohr)	length (bohr)	force on H, away from its neighbour (hartree/bohr)	energy above the relaxed shape (hartree)
FC/C=C\Br	C2–H6	2.059	2.472	-0.0751	0.0191
C[S@](=O)[C@H]1C=CCC[C@@H]1CF	C1–H12	2.052	2.463	-0.0791	0.0197

FC/C=C\Br

atom x y z Fx Fy Fz
F1 -2.797 -1.886 2.468 0.0031 0.0060 -0.0006
C2 -1.021 -0.045 1.880 -0.0262 0.0534 0.0208
C3 -0.666 0.025 -0.908 -0.0033 0.0026 0.0025
C4 1.520 0.160 -2.133 0.0014 0.0001 -0.0001
Br5 4.700 0.293 -0.536 -0.0003 0.0002 0.0001
H6 -1.896 2.111 2.715 0.0273 -0.0652 -0.0255
H7 0.726 -0.498 2.859 -0.0015 0.0032 0.0021
H8 -2.372 -0.028 -2.039 -0.0001 -0.0001 0.0001
H9 1.659 0.228 -4.165 -0.0003 -0.0002 0.0005

C[S@](=O)[C@H]1C=CCC[C@@H]1CF

atom x y z Fx Fy Fz
C1 1.677 -4.221 2.148 0.0555 0.0324 0.0249
S2 -1.122 -2.731 3.362 0.0022 0.0018 0.0018
O3 -3.277 -4.116 2.212 0.0010 -0.0005 -0.0008
C4 -0.874 0.340 1.738 0.0000 -0.0002 0.0000
C5 1.623 1.483 2.411 0.0005 0.0010 -0.0012
C6 3.304 2.258 0.696 -0.0005 0.0002 0.0010
C7 2.772 2.201 -2.086 0.0002 0.0005 -0.0001
C8 -0.063 2.211 -2.568 0.0001 -0.0004 -0.0004
C9 -1.412 0.122 -1.102 -0.0003 0.0003 0.0003
C10 -4.231 0.178 -1.618 0.0003 0.0001 0.0004
F11 -5.209 2.519 -0.890 0.0002 -0.0006 -0.0002
H12 3.686 -3.077 2.997 -0.0643 -0.0371 -0.0272
H13 1.642 -4.229 0.094 0.0028 0.0016 -0.0002
H14 1.597 -6.148 2.852 0.0029 0.0007 0.0016
H15 -2.391 1.414 2.642 -0.0001 0.0000 -0.0001
H16 2.062 1.627 4.405 0.0001 0.0000 0.0004
H17 5.101 3.003 1.331 -0.0001 0.0000 -0.0002
H18 3.654 3.828 -2.993 -0.0002 -0.0001 0.0001
H19 3.645 0.529 -2.935 0.0000 -0.0003 -0.0001
H20 -0.840 4.031 -1.994 0.0000 0.0003 0.0001
H21 -0.458 1.985 -4.580 0.0000 -0.0001 0.0001
H22 -0.741 -1.709 -1.793 0.0000 0.0000 -0.0001
H23 -4.598 -0.034 -3.634 -0.0001 0.0001 -0.0001
H24 -5.213 -1.277 -0.555 -0.0001 0.0002 0.0000